## Computed reaction energies (isolated molecules, 298.15 K, ±0.7 kcal/mol)

reaction: type; reaction enthalpy (kcal/mol); ΔG (kcal/mol)
CC(N)C(=O)OCCO + formic acid (O=CO) = NC(C(=O)O)C(=O)OCCO + methane (C): reverse of the exchange of groups with methane; -9.1; -5.9
COC(=O)C(N)C(=O)OCCO + water (O) = NC(C(=O)O)C(=O)OCCO + methanol (CO): reverse of the esterification with methanol; 1.1; 0.9
O=c1ccn(Cl)c([N+](=O)[O-])c1 + water (O) = O=c1ccn(Cl)cc1 + nitric acid (O[N+](=O)[O-]): reverse of the nitration of the aromatic ring with nitric acid; 18.4; 17.2
O=c1ccn(Cl)cc1Cl + hydrogen chloride (Cl) = O=c1ccn(Cl)cc1 + chlorine (ClCl): reverse of the chlorination of the aromatic ring; 26.4; 26.3